Calculated positions (Å), molecules relaxed and distorted. Atoms in the order of the SMILES, hydrogens last

# N#CC[C@H](O)OC(F)(F)F

Relaxed:
14
positions
N -2.666 -1.300 -1.206
C -2.051 -0.993 -0.279
C -1.253 -0.625 0.888
C 0.170 -0.270 0.508
O 0.849 -0.034 1.688
O 0.088 0.919 -0.293
C 1.076 1.071 -1.188
F 1.032 0.160 -2.159
F 0.983 2.267 -1.722
F 2.290 0.954 -0.614
H -1.228 -1.455 1.590
H -1.698 0.235 1.386
H 0.637 -1.054 -0.090
H 1.775 0.122 1.490

0.607 eV higher:
14
positions
N -2.617 -1.276 -1.133
C -2.051 -0.993 -0.279
C -1.253 -0.625 0.888
C 0.170 -0.270 0.508
O 0.849 -0.034 1.688
O 0.088 0.919 -0.293
C 1.076 1.071 -1.188
F 1.032 0.160 -2.159
F 0.983 2.267 -1.722
F 2.290 0.954 -0.614
H -1.228 -1.455 1.590
H -1.698 0.235 1.386
H 0.637 -1.054 -0.090
H 1.775 0.122 1.490

# CC(=O)C/C=C\C=C/c1cccs1

0.433 eV higher:
25
positions
C -0.180 2.639 -1.849
C 0.629 3.316 -0.816
O 1.516 4.118 -1.035
C 0.259 2.890 0.647
C 0.974 1.676 0.956
C 0.447 0.406 1.032
C -0.937 0.115 0.890
C -1.500 -1.105 0.637
C -0.765 -2.365 0.392
C 0.438 -2.527 -0.207
C 0.777 -3.903 -0.335
C -0.150 -4.715 0.261
S -1.439 -3.822 0.825
H -1.208 3.046 -1.860
H 0.214 2.822 -2.840
H -0.289 1.581 -1.651
H -0.830 2.822 0.729
H 0.611 3.741 1.325
H 2.064 1.771 1.140
H 1.064 -0.410 1.206
H -1.677 0.937 0.962
H -2.607 -1.155 0.594
H 1.012 -1.740 -0.603
H 1.714 -4.262 -0.742
H -0.129 -5.773 0.289

Relaxed:
25
positions
C -0.205 2.643 -1.867
C 0.611 3.307 -0.790
O 1.508 4.081 -1.036
C 0.268 2.926 0.644
C 0.977 1.647 0.977
C 0.428 0.421 1.022
C -0.982 0.122 0.862
C -1.509 -1.101 0.639
C -0.772 -2.331 0.392
C 0.447 -2.532 -0.212
C 0.809 -3.900 -0.296
C -0.140 -4.727 0.240
S -1.474 -3.842 0.840
H -1.212 3.063 -1.857
H 0.248 2.814 -2.839
H -0.298 1.575 -1.671
H -0.811 2.819 0.745
H 0.614 3.731 1.291
H 2.045 1.737 1.137
H 1.081 -0.419 1.225
H -1.684 0.940 0.967
H -2.589 -1.189 0.635
H 1.040 -1.727 -0.619
H 1.725 -4.258 -0.739
H -0.122 -5.799 0.313

# O=[N+]([O-])c1ccc(C2=NCCO2)cc1

Relaxed:
22
positions
O -3.314 -3.674 0.423
N -3.468 -2.464 0.358
O -4.548 -1.895 0.395
C -2.263 -1.631 0.227
C -1.024 -2.255 0.168
C 0.106 -1.465 0.045
C -0.014 -0.074 -0.010
C 1.200 0.743 -0.136
N 2.385 0.289 -0.232
C 3.259 1.456 -0.389
C 2.336 2.663 -0.158
O 1.012 2.088 -0.158
C -1.270 0.528 0.052
C -2.410 -0.255 0.170
H -0.965 -3.330 0.218
H 1.090 -1.907 -0.006
H 4.076 1.411 0.326
H 3.687 1.442 -1.391
H 2.378 3.411 -0.943
H 2.495 3.136 0.809
H -1.349 1.602 0.010
H -3.396 0.180 0.220

1.447 eV higher:
22
positions
O -3.314 -3.674 0.423
N -3.468 -2.464 0.358
O -4.548 -1.895 0.395
C -2.263 -1.631 0.227
C -1.024 -2.255 0.168
C 0.106 -1.465 0.045
C -0.014 -0.074 -0.010
C 1.200 0.743 -0.136
N 2.621 0.199 -0.251
C 3.259 1.456 -0.389
C 2.336 2.663 -0.158
O 1.012 2.088 -0.158
C -1.270 0.528 0.052
C -2.410 -0.255 0.170
H -0.965 -3.330 0.218
H 1.090 -1.907 -0.006
H 4.076 1.411 0.326
H 3.687 1.442 -1.391
H 2.378 3.411 -0.943
H 2.495 3.136 0.809
H -1.349 1.602 0.010
H -3.396 0.180 0.220

# N#Cc1ccc(/N=C\C=C\F)cc1

Relaxed:
20
positions
N -3.841 0.291 3.353
C -3.114 0.134 2.465
C -2.211 -0.059 1.370
C -1.478 -1.243 1.269
C -0.603 -1.428 0.211
C -0.445 -0.428 -0.750
N 0.401 -0.640 -1.855
C 1.623 -0.272 -1.789
C 2.284 0.366 -0.659
C 3.573 0.685 -0.761
F 4.233 1.267 0.237
C -1.187 0.751 -0.654
C -2.062 0.937 0.402
H -1.597 -2.011 2.020
H -0.038 -2.344 0.119
H 2.232 -0.455 -2.670
H 1.739 0.578 0.249
H 4.193 0.510 -1.629
H -1.070 1.512 -1.413
H -2.634 1.850 0.484

0.248 eV higher:
20
positions
N -3.862 0.292 3.367
C -3.118 0.133 2.473
C -2.191 -0.061 1.370
C -1.484 -1.258 1.275
C -0.596 -1.423 0.197
C -0.453 -0.460 -0.769
N 0.392 -0.633 -1.842
C 1.618 -0.334 -1.776
C 2.282 0.350 -0.640
C 3.569 0.667 -0.748
F 4.235 1.245 0.257
C -1.159 0.751 -0.678
C -2.089 0.935 0.406
H -1.600 -2.031 2.019
H -0.047 -2.329 0.138
H 2.232 -0.454 -2.659
H 1.742 0.561 0.235
H 4.223 0.518 -1.606
H -1.068 1.499 -1.421
H -2.622 1.838 0.501